Computed bond strengths of Nc1cocc1Cl (gas phase, 298.15 K, ±0.019 eV)

bond	radicals formed	bond dissociation enthalpy (eV)
C-H	Nc1co[c]c1Cl + [H]	5.250
C-H	Nc1[c]occ1Cl + [H]	5.164
C-N	[NH2] + Clc1[c]coc1	4.743
C-Cl	Nc1[c]coc1 + [Cl]	4.421
N-H	[NH]c1cocc1Cl + [H]	3.800